# Conformers, calculated (gas phase, atoms numbered as in the SMILES, hydrogens last, machine-learned potential, ±0.1 kcal/mol)

## CC(C)(F)CCl

conformer,shape,ΔE (kcal/mol)
1,C1-C2-C5-Cl6 65°,0.00
2,C1-C2-C5-Cl6 -179°,0.86

## CC(C)(F)CS

conformer,shape,ΔE (kcal/mol)
1,C1-C2-C5-S6 -57°; C2-C5-S6-H15 -60°,0.00
2,C1-C2-C5-S6 -65°; C2-C5-S6-H15 75°,0.22
3,C1-C2-C5-S6 178°; C2-C5-S6-H15 83°,1.37
4,C1-C2-C5-S6 65°; C2-C5-S6-H15 180°,1.50
5,C1-C2-C5-S6 -64°; C2-C5-S6-H15 144°,2.14